Calculated tautomers (gas phase, 298.15 K, ±0.014 to 0.04 eV):

tautomer A: tautomer B; ΔH (A to B) (eV); ΔG (A to B) (eV)
CN(C)C1=NC(C(O)=Nc2ccncc2N(C)C)N=C1: CN(C)c1cnc(C(=O)Nc2ccncc2N(C)C)[nH]1; -1.117; -1.143
CN(C)c1c[nH]c(C(O)=Nc2ccncc2N(C)C)n1: CN(C)c1cnc(C(=O)Nc2ccncc2N(C)C)[nH]1; -0.493; -0.531
CN(C)c1cnc(C(=O)N=c2cc[nH]cc2N(C)C)[nH]1: CN(C)c1cnc(C(=O)Nc2ccncc2N(C)C)[nH]1; -0.987; -0.994
CN(C)C1=NC(=C(O)N=c2cc[nH]cc2N(C)C)N=C1: CN(C)c1cnc(C(=O)Nc2ccncc2N(C)C)[nH]1; -1.418; -1.400
CSCOC=CO: CSCOCC=O; -0.220; -0.215
CC#CN=C(O)O: CC#CNC(=O)O; -0.486; -0.511